**Calculated reaction energies (isolated molecules, 298.15 K, ±0.4 to 0.9 kcal/mol)**

reaction: reaction enthalpy (kcal/mol)
- C=CCC(=O)C=CC(O)C(=C)C + C → C=C(C)C(O)C=CC(C)=O + C=CC: 1.6
- C=CCC(=O)C=CC(O)C(=C)C + CN → C=CCC(C=CC(O)C(=C)C)=NC + O: -0.8
- C=CCC(=O)C=CC(O)C(=C)C + C=CC=C → C=CCC(=O)C1CC=CCC1C(O)C(=C)C: -38.6
- C=CCC(=O)C=CC(O)C(=C)C + O → C=CCC(=O)C(O)CC(O)C(=C)C: -11.1
- CSc1ncc(O)cn1 + O[N+](=O)[O-] → CSc1ncc(O)c([N+](=O)[O-])n1 + O: -31.3
- CSc1ncc(O)cn1 + ClCl → CSc1ncc(O)c(Cl)n1 + Cl: -32.7
- CSc1ncc(O)cn1 + ClCl → Oc1cnc(SCCl)nc1 + Cl: -26.1
- CSc1ncc(O)cn1 + OO → CS(=O)c1ncc(O)cn1 + O: -44.3
- CN(C)C=CCC(N)=O + Cl → CN(C)C(Cl)CCC(N)=O: -16.3
- CN(C)C=CCC(N)=O + O → CN(C)CC(O)CC(N)=O: -9.6
- CN(C)C=CCC(N)=O + O → CN(C)C=CCC(=O)O + N: 1.9
- CN(C)C=CCC(N)=O + Br → CN(C)C(Br)CCC(N)=O: -19.9
- CCc1cccnc1OC(C)=O + O[N+](=O)[O-] → CCc1ccc([N+](=O)[O-])nc1OC(C)=O + O: -28.4
- CCc1cccnc1OC(C)=O + O → CC(=O)O + CCc1cccnc1O: -6.9
- CCc1cccnc1OC(C)=O + ClCl → CCc1c(Cl)ccnc1OC(C)=O + Cl: -29.1
- CCc1cccnc1OC(C)=O + ClCl → CC(=O)Oc1ncccc1CCCl + Cl: -28.6
- Brc1cccc(C=CCC2CC2)c1 + Cl → ClC(CCC1CC1)c1cccc(Br)c1: -12.1
- Brc1cccc(C=CCC2CC2)c1 + O[N+](=O)[O-] → O=[N+]([O-])c1ccc(Br)cc1C=CCC1CC1 + O: -26.4
- Brc1cccc(C=CCC2CC2)c1 + O → OC(Cc1cccc(Br)c1)CC1CC1: -9.1
- Brc1cccc(C=CCC2CC2)c1 + C → C=Cc1cccc(Br)c1 + CCC1CC1: 5.5
- CC(=CCl)N(C)C + ClCl → CN(C)C(=CCl)CCl + Cl: -26.4
- CC(=CCl)N(C)C + ClCl → CC(=CCl)N(C)CCl + Cl: -33.5
- CC(=CCl)N(C)C + BrBr → CN(C)C(C)(Br)C(Cl)Br: -24.5
- CC(=CCl)N(C)C + Br → CN(C)C(C)(Br)CCl: -20.3
- CNCCl + O → CNCO + Cl: 6.3
- CNCCl + ClCl → CNC(Cl)Cl + Cl: -26.5
- CNCCl + ClCl → ClCNCCl + Cl: -28.8
- OCCc1cc2cccnc2cn1 + ClCl → OCC(Cl)c1cc2cccnc2cn1 + Cl: -28.6
- OCCc1cc2cccnc2cn1 + ClCl → OCCc1cc2ccc(Cl)nc2cn1 + Cl: -30.7
- OCCc1cc2cccnc2cn1 + ClCl → OCCc1cc2cc(Cl)cnc2cn1 + Cl: -28.3